Bond dissociation enthalpies (calculated, isolated molecules, 298.15 K, some bonds left out, from a machine-learned potential, ±0.5 kcal/mol):

**CC1CCC(C(N)=O)C1**

bond: radicals formed; bond dissociation enthalpy (kcal/mol)
C-C: CC1C[CH]CC1 + N[C]=O; 84.1
C-C: [CH3] + NC(=O)C1C[CH]CC1; 87.3
C-H: CC1CC[C](C(N)=O)C1 + [H]; 89.4
C-H: C[C]1CCC(C(N)=O)C1 + [H]; 95.2
C-H: CC1[CH]CC(C(N)=O)C1 + [H]; 96.9
C-H: CC1C[CH]C(C(N)=O)C1 + [H]; 97.1
C-H: CC1[CH]C(C(N)=O)CC1 + [H]; 97.1
C-N: CC1CCC([C]=O)C1 + [NH2]; 98.3
C-H: [CH2]C1CCC(C(N)=O)C1 + [H]; 101.9
N-H: CC1CCC(C([NH])=O)C1 + [H]; 111.8

**COC1CCC(O)C1C#Cc1cc([N+](=O)[O-])ccc1Cl**

C-O: [CH3] + [O]C1CCC(O)C1C#Cc1cc([N+](=O)[O-])ccc1Cl; 84.1
C-H: COC1CCC(O)[C]1C#Cc1cc([N+](=O)[O-])ccc1Cl + [H]; 85.5
C-O: C[O] + O=[N+]([O-])c1ccc(Cl)c(C#CC2[CH]CCC2O)c1; 85.6
C-H: CO[C]1CCC(O)C1C#Cc1cc([N+](=O)[O-])ccc1Cl + [H]; 96.0
C-O: COC1CC[CH]C1C#Cc1cc([N+](=O)[O-])ccc1Cl + [OH]; 96.5
C-H: COC1CC[C](O)C1C#Cc1cc([N+](=O)[O-])ccc1Cl + [H]; 97.0
C-Cl: COC1CCC(O)C1C#Cc1[c]ccc([N+](=O)[O-])c1 + [Cl]; 98.1
C-H: COC1[CH]CC(O)C1C#Cc1cc([N+](=O)[O-])ccc1Cl + [H]; 98.7
C-H: [CH2]OC1CCC(O)C1C#Cc1cc([N+](=O)[O-])ccc1Cl + [H]; 98.9
C-H: COC1C[CH]C(O)C1C#Cc1cc([N+](=O)[O-])ccc1Cl + [H]; 99.2
O-H: COC1CCC([O])C1C#Cc1cc([N+](=O)[O-])ccc1Cl + [H]; 107.7
C-H: COC1CCC(O)C1C#Cc1cc([N+](=O)[O-])c[c]c1Cl + [H]; 115.2
C-H: COC1CCC(O)C1C#Cc1cc([N+](=O)[O-])[c]cc1Cl + [H]; 116.1
C-H: COC1CCC(O)C1C#Cc1[c]c([N+](=O)[O-])ccc1Cl + [H]; 116.8
C-C: COC1[CH]C(O)CC1 + [C]#Cc1cc([N+](=O)[O-])ccc1Cl; 127.2
C-C: [C]#CC1C(O)CCC1OC + O=[N+]([O-])c1c[c]c(Cl)cc1; 141.7

**CN(C)COCC(C)(C)C**

C-N: [CH3] + C[N]COCC(C)(C)C; 80.1
C-N: C[N]C + [CH2]OCC(C)(C)C; 80.5
C-O: [CH2]N(C)C + CC(C)(C)C[O]; 81.0
C-C: [CH2]OCN(C)C + C[C](C)C; 84.5
C-O: CN(C)C[O] + [CH2]C(C)(C)C; 86.6
C-C: C[C](C)COCN(C)C + [CH3]; 88.4
C-H: [CH2]N(C)COCC(C)(C)C + [H]; 92.6
C-H: CN(C)[CH]OCC(C)(C)C + [H]; 93.5
C-H: CN(C)CO[CH]C(C)(C)C + [H]; 95.6
C-H: [CH2]C(C)(C)COCN(C)C + [H]; 102.4

**CC(C)CC(C)CN**

C-C: C[CH]CC(C)C + [CH2]N; 80.0
C-N: [CH2]C(C)CC(C)C + [NH2]; 85.6
C-C: C[CH]C + [CH2]C(C)CN; 86.9
C-C: [CH2]C(C)C + C[CH]CN; 87.6
C-C: [CH3] + C[CH]CC(C)CN; 87.8
C-C: CC(C)C[CH]CN + [CH3]; 88.1
C-H: CC(C)CC(C)[CH]N + [H]; 92.4
C-H: C[C](C)CC(C)CN + [H]; 96.5
C-H: C[C](CN)CC(C)C + [H]; 96.6
C-H: CC(C)[CH]C(C)CN + [H]; 98.9
N-H: CC(C)CC(C)C[NH] + [H]; 99.1
C-H: [CH2]C(CN)CC(C)C + [H]; 101.4
C-H: [CH2]C(C)CC(C)CN + [H]; 101.9

**SN1C=CNC=C1**

N-S: [SH] + C1=CNC=C[N]1; 28.8
S-H: [S]N1C=CNC=C1 + [H]; 61.9
N-H: SN1C=C[N]C=C1 + [H]; 66.0
C-H: SN1C=[C]NC=C1 + [H]; 103.4
C-H: SN1[C]=CNC=C1 + [H]; 105.4

**CSc1cccc(C=CCC(N)=O)c1**

C-S: [CH3] + NC(=O)CC=Cc1cccc([S])c1; 67.7
C-C: [CH2]C=Cc1cccc(SC)c1 + N[C]=O; 68.5
C-H: CSc1cccc(C=C[CH]C(N)=O)c1 + [H]; 79.0
C-S: C[S] + NC(=O)CC=Cc1c[c]ccc1; 86.4
C-H: [CH2]Sc1cccc(C=CCC(N)=O)c1 + [H]; 94.9
C-C: [CH]=Cc1cccc(SC)c1 + [CH2]C(N)=O; 98.0
C-N: CSc1cccc(C=CC[C]=O)c1 + [NH2]; 99.0
C-H: CSc1cccc([C]=CCC(N)=O)c1 + [H]; 104.9
C-H: CSc1cccc(C=[C]CC(N)=O)c1 + [H]; 107.8
C-H: CSc1[c]c(C=CCC(N)=O)ccc1 + [H]; 112.4
N-H: CSc1cccc(C=CCC([NH])=O)c1 + [H]; 112.7
C-H: CSc1c[c]cc(C=CCC(N)=O)c1 + [H]; 113.1
C-H: CSc1[c]ccc(C=CCC(N)=O)c1 + [H]; 113.5
C-H: CSc1cc[c]c(C=CCC(N)=O)c1 + [H]; 114.0
C-C: CSc1c[c]ccc1 + [CH]=CCC(N)=O; 117.4

**S=CCBr**

C-Br: [CH2]C=S + [Br]; 49.5
C-H: S=C[CH]Br + [H]; 79.0
C-C: [CH]=S + [CH2]Br; 83.3
C-H: S=[C]CBr + [H]; 93.4

**Fc1cccc(Br)n1**

C-Br: Fc1ccc[c]n1 + [Br]; 77.9
C-H: Fc1c[c]cc(Br)n1 + [H]; 113.2
C-H: Fc1cc[c]c(Br)n1 + [H]; 115.8
C-H: Fc1[c]ccc(Br)n1 + [H]; 116.0
C-F: [F] + Brc1ccc[c]n1; 126.4